**Calculated conformers of CC/C(=N\CNC(C)=O)OC (isolated molecules, atoms numbered as in the SMILES, hydrogens last, ±0.1 kcal/mol)**

conformer: shape | energy above the lowest (kcal/mol)
1: C1-C2-C3-N4 99°; C3-N4-C5-N6 -128°; N4-C5-N6-C7 91°; C5-N6-C7-C8 -172°; C2-C3-O10-C11 176° | 0.00
2: C1-C2-C3-N4 108°; C3-N4-C5-N6 -91°; N4-C5-N6-C7 108°; C5-N6-C7-C8 -173°; C2-C3-O10-C11 178° | 0.50
3: C1-C2-C3-N4 94°; C3-N4-C5-N6 -175°; N4-C5-N6-C7 179°; C5-N6-C7-C8 179°; C2-C3-O10-C11 177° | 0.77
4: C1-C2-C3-N4 94°; C3-N4-C5-N6 -174°; N4-C5-N6-C7 174°; C5-N6-C7-C8 -178°; C2-C3-O10-C11 177° | 0.80
5: C1-C2-C3-N4 79°; C3-N4-C5-N6 151°; N4-C5-N6-C7 -167°; C5-N6-C7-C8 178°; C2-C3-O10-C11 178° | 1.10